Bond dissociation enthalpy by substituent, computed (isolated molecules, 298.15 K, ±0.5 kcal/mol):

substituent,molecule,product,bond dissociation enthalpy (kcal/mol)
dimethylphosphino,CN(C=O)CP(C)C,[CH3] + CP(C)C[N]C=O,87.5
aminomethyl,CN(C=O)CCN,[CH3] + NCC[N]C=O,91.8
methylthio,CSCN(C)C=O,CSC[N]C=O + [CH3],92.6
propargyl,C#CCCN(C)C=O,C#CCC[N]C=O + [CH3],93.1
4-(trifluoromethyl)phenyl,CN(C=O)Cc1ccc(C(F)(F)F)cc1,[CH3] + O=C[N]Cc1ccc(C(F)(F)F)cc1,93.9
carboxy,CN(C=O)CC(=O)O,[CH3] + O=C[N]CC(=O)O,94.1
acetamido,CC(=O)NCN(C)C=O,CC(=O)NC[N]C=O + [CH3],95.4
chloro,CN(C=O)CCl,[CH3] + O=C[N]CCl,96.5

substituent,molecule,product,bond dissociation enthalpy (kcal/mol)
dimethylphosphino,CSC1=CCCC1P(C)C,CSC1=CC[CH]C1P(C)C + [H],95.0
isopropenyl,C=C(C)C1CCC=C1SC,C=C(C)C1[CH]CC=C1SC + [H],96.8
H,CSC1=CCCC1,CSC1=CC[CH]C1 + [H],97.0
4-(trifluoromethyl)phenyl,CSC1=CCCC1c1ccc(C(F)(F)F)cc1,CSC1=CC[CH]C1c1ccc(C(F)(F)F)cc1 + [H],97.2
benzyl,CSC1=CCCC1Cc1ccccc1,CSC1=CC[CH]C1Cc1ccccc1 + [H],97.6
hydroxymethyl,CSC1=CCCC1CO,CSC1=CC[CH]C1CO + [H],97.9
cyano,CSC1=CCCC1C#N,CSC1=CC[CH]C1C#N + [H],98.7